Conformers (calculated, isolated molecules, atoms numbered as in the SMILES, hydrogens last, from a machine-learned potential, ±0.1 kcal/mol)

C=C[C@@H](CO)N/C=C/S(C)(=O)=O:

| conformer | shape | relative energy (kcal/mol) |
| --- | --- | --- |
| 1 | C1-C2-C3-C4 -109°; C2-C3-C4-O5 177°; C3-C4-O5-H19 69°; C2-C3-N6-C7 78°; C3-N6-C7-C8 -15° | 0.00 |
| 2 | C1-C2-C3-C4 118°; C2-C3-C4-O5 67°; C3-C4-O5-H19 176°; C2-C3-N6-C7 74°; C3-N6-C7-C8 7° | 0.28 |
| 3 | C1-C2-C3-C4 109°; C2-C3-C4-O5 68°; C3-C4-O5-H19 -78°; C2-C3-N6-C7 70°; C3-N6-C7-C8 8° | 0.59 |
| 4 | C1-C2-C3-C4 118°; C2-C3-C4-O5 -175°; C3-C4-O5-H19 -46°; C2-C3-N6-C7 75°; C3-N6-C7-C8 13° | 1.50 |

C=C[C@@H](CO)N/C=C\S(C)(=O)=O:

| conformer | shape | relative energy (kcal/mol) |
| --- | --- | --- |
| 1 | C1-C2-C3-C4 113°; C2-C3-C4-O5 -177°; C3-C4-O5-H19 -49°; C2-C3-N6-C7 83°; C3-N6-C7-C8 -160°; hydrogen bond N6-H···O12 1.96 Å | 0.00 |
| 2 | C1-C2-C3-C4 108°; C2-C3-C4-O5 -180°; C3-C4-O5-H19 -74°; C2-C3-N6-C7 149°; C3-N6-C7-C8 163°; hydrogen bond N6-H···O11 1.97 Å | 0.07 |
| 3 | C1-C2-C3-C4 104°; C2-C3-C4-O5 -61°; C3-C4-O5-H19 56°; C2-C3-N6-C7 77°; C3-N6-C7-C8 -164°; hydrogen bond N6-H···O11 1.97 Å | 0.51 |
| 4 | C1-C2-C3-C4 1°; C2-C3-C4-O5 -177°; C3-C4-O5-H19 -54°; C2-C3-N6-C7 105°; C3-N6-C7-C8 -167°; hydrogen bond N6-H···O12 1.96 Å | 0.80 |

C=C[C@@H](CO)N/C=C/c1ccc(Cl)cc1:

| conformer | shape | relative energy (kcal/mol) |
| --- | --- | --- |
| 1 | C1-C2-C3-C4 97°; C2-C3-C4-O5 174°; C3-C4-O5-H22 70°; C2-C3-N6-C7 75°; C3-N6-C7-C8 -13° | 0.00 |
| 2 | C1-C2-C3-C4 96°; C2-C3-C4-O5 176°; C3-C4-O5-H22 -177°; C2-C3-N6-C7 74°; C3-N6-C7-C8 -13° | 0.31 |
| 3 | C1-C2-C3-C4 111°; C2-C3-C4-O5 -177°; C3-C4-O5-H22 -41°; C2-C3-N6-C7 72°; C3-N6-C7-C8 11° | 0.54 |
| 4 | C1-C2-C3-C4 112°; C2-C3-C4-O5 65°; C3-C4-O5-H22 178°; C2-C3-N6-C7 68°; C3-N6-C7-C8 11° | 0.70 |
| 5 | C1-C2-C3-C4 125°; C2-C3-C4-O5 63°; C3-C4-O5-H22 54°; C2-C3-N6-C7 150°; C3-N6-C7-C8 17° | 0.95 |

C=C[C@@H](CO)N/C=C/c1ccccc1:

| conformer | shape | relative energy (kcal/mol) |
| --- | --- | --- |
| 1 | C1-C2-C3-C4 -109°; C2-C3-C4-O5 68°; C3-C4-O5-H21 -59°; C2-C3-N6-C7 70°; C3-N6-C7-C8 4° | 0.00 |
| 2 | C1-C2-C3-C4 99°; C2-C3-C4-O5 174°; C3-C4-O5-H21 69°; C2-C3-N6-C7 78°; C3-N6-C7-C8 -16° | 0.94 |
| 3 | C1-C2-C3-C4 112°; C2-C3-C4-O5 66°; C3-C4-O5-H21 176°; C2-C3-N6-C7 68°; C3-N6-C7-C8 12° | 1.62 |
| 4 | C1-C2-C3-C4 4°; C2-C3-C4-O5 -179°; C3-C4-O5-H21 -44°; C2-C3-N6-C7 80°; C3-N6-C7-C8 -141° | 1.67 |
| 5 | C1-C2-C3-C4 127°; C2-C3-C4-O5 64°; C3-C4-O5-H21 43°; C2-C3-N6-C7 166°; C3-N6-C7-C8 -143° | 2.16 |

C=C[C@@H](CO)N/C=C\c1ccccc1:

| conformer | shape | relative energy (kcal/mol) |
| --- | --- | --- |
| 1 | C1-C2-C3-C4 -121°; C2-C3-C4-O5 -174°; C3-C4-O5-H21 -44°; C2-C3-N6-C7 77°; C3-N6-C7-C8 -149° | 0.00 |
| 2 | C1-C2-C3-C4 118°; C2-C3-C4-O5 -179°; C3-C4-O5-H21 -41°; C2-C3-N6-C7 74°; C3-N6-C7-C8 -149° | 1.03 |
| 3 | C1-C2-C3-C4 113°; C2-C3-C4-O5 180°; C3-C4-O5-H21 -40°; C2-C3-N6-C7 -55°; C3-N6-C7-C8 151° | 2.15 |
| 4 | C1-C2-C3-C4 -1°; C2-C3-C4-O5 -178°; C3-C4-O5-H21 -45°; C2-C3-N6-C7 79°; C3-N6-C7-C8 -142° | 2.26 |
| 5 | C1-C2-C3-C4 6°; C2-C3-C4-O5 -179°; C3-C4-O5-H21 -44°; C2-C3-N6-C7 -48°; C3-N6-C7-C8 155° | 2.55 |

C=C[C@@H](CO)N/C=C/c1ccncc1:

| conformer | shape | relative energy (kcal/mol) |
| --- | --- | --- |
| 1 | C1-C2-C3-C4 99°; C2-C3-C4-O5 173°; C3-C4-O5-H21 70°; C2-C3-N6-C7 75°; C3-N6-C7-C8 -13° | 0.00 |
| 2 | C1-C2-C3-C4 -127°; C2-C3-C4-O5 -174°; C3-C4-O5-H21 -47°; C2-C3-N6-C7 81°; C3-N6-C7-C8 -152° | 0.32 |
| 3 | C1-C2-C3-C4 114°; C2-C3-C4-O5 178°; C3-C4-O5-H21 -174°; C2-C3-N6-C7 62°; C3-N6-C7-C8 150° | 0.74 |
| 4 | C1-C2-C3-C4 114°; C2-C3-C4-O5 -176°; C3-C4-O5-H21 -42°; C2-C3-N6-C7 71°; C3-N6-C7-C8 13° | 0.80 |
| 5 | C1-C2-C3-C4 125°; C2-C3-C4-O5 63°; C3-C4-O5-H21 55°; C2-C3-N6-C7 155°; C3-N6-C7-C8 11° | 0.95 |